Reaction energies (calculated, gas phase, 298.15 K, ±0.6 kcal/mol):

{"reaction": "C#CCN(C)C(=O)CN + C → C#CCN(C)C=O + CCN", "type": "exchange of groups with methane", "heat_of_reaction_kcal_per_mol": 7.1, "delta_g_kcal_per_mol": 5.3}
{"reaction": "C#CCN(C)C(=O)CN + O → C#CCNC + NCC(=O)O", "type": "hydrolysis of the C(=O)-N bond", "heat_of_reaction_kcal_per_mol": 4.5, "delta_g_kcal_per_mol": 3.3}